Calculated bond lengths and angles (isolated molecules, atoms numbered as in the SMILES, hydrogens last)

**N#C/C=C/OCC1CCC1**

bond,length (Å)
N1#C2,1.159
C2-C3,1.424
C3=C4,1.345
C4-O5,1.333
O5-C6,1.429
C6-C7,1.504
C7-C8,1.545
C8-C9,1.545
C9-C10,1.545
C10-C7,1.545

angle,value (degrees)
N1-C2-C3,179.2
C2-C3-C4,119.2
C3-C4-O5,127.2
C4-O5-C6,116.8
O5-C6-C7,108.6
C6-C7-C8,119.6
C6-C7-C10,119.7
C8-C7-C10,88.3
C7-C8-C9,87.9
C8-C9-C10,88.3
C9-C10-C7,87.9

**N#C/C=C\OCC1CCC1**

bond,length (Å)
N1#C2,1.160
C2-C3,1.423
C3=C4,1.347
C4-O5,1.330
O5-C6,1.436
C6-C7,1.500
C7-C8,1.544
C8-C9,1.545
C9-C10,1.545
C10-C7,1.545

angle,value (degrees)
N1-C2-C3,176.6
C2-C3-C4,128.4
C3-C4-O5,131.5
C4-O5-C6,118.9
O5-C6-C7,107.5
C6-C7-C8,118.8
C6-C7-C10,116.9
C8-C7-C10,88.3
C7-C8-C9,88.2
C8-C9-C10,88.3
C9-C10-C7,88.1

**N#CC[C@@](N)(O)CCF**

bond,length (Å)
N1#C2,1.157
C2-C3,1.462
C3-C4,1.539
C4-N5,1.441
C4-O6,1.423
C4-C7,1.524
C7-C8,1.507
C8-F9,1.396

angle,value (degrees)
N1-C2-C3,175.0
C2-C3-C4,109.4
C3-C4-N5,108.5
C3-C4-O6,109.4
C3-C4-C7,111.7
N5-C4-O6,113.8
N5-C4-C7,109.6
O6-C4-C7,103.8
C4-C7-C8,115.6
C7-C8-F9,110.2